Bond strengths (computed, isolated molecules, 298.15 K, some bonds left out, ±0.5 kcal/mol)

O=Cc1ccc(Cl)s1

bond	radicals formed	bond dissociation enthalpy (kcal/mol)
C-C	[CH]=O (formyl radical) + Clc1cc[c]s1	104.5
C-Cl	O=Cc1cc[c]s1 + [Cl] (chlorine atom)	97.4
C-H	O=[C]c1ccc(Cl)s1 + [H] (hydrogen atom)	90.4
C-H	O=Cc1[c]cc(Cl)s1 + [H] (hydrogen atom)	116.0
C-H	O=Cc1c[c]c(Cl)s1 + [H] (hydrogen atom)	117.4

C=CC(N)C(=O)NCO

bond	radicals formed	bond dissociation enthalpy (kcal/mol)
C-C	[CH]=C (vinyl radical) + N[CH]C(=O)NCO	86.7
C-N	C=C[CH]C(=O)NCO + [NH2] (amino radical)	69.8
C-C	C=C[CH]N + O=[C]NCO	68.8
C-N	C=CC(N)[C]=O + [NH]CO	99.3
C-N	C=CC(N)C([NH])=O + [CH2]O	100.9
C-O	[CH2]NC(=O)C(N)C=C + [OH] (hydroxyl radical)	92.4
C-H	[CH]=CC(N)C(=O)NCO + [H] (hydrogen atom)	111.7
C-H	C=[C]C(N)C(=O)NCO + [H] (hydrogen atom)	110.2
C-H	C=C[C](N)C(=O)NCO + [H] (hydrogen atom)	74.5
N-H	C=CC([NH])C(=O)NCO + [H] (hydrogen atom)	101.4
N-H	C=CC(N)C(=O)[N]CO + [H] (hydrogen atom)	111.5
C-H	C=CC(N)C(=O)N[CH]O + [H] (hydrogen atom)	96.2
O-H	C=CC(N)C(=O)NC[O] + [H] (hydrogen atom)	107.6

CBC(F)F

bond	radicals formed	bond dissociation enthalpy (kcal/mol)
C-B	[CH3] (methyl radical) + [BH]C(F)F	108.0
C-B	[BH]C + F[CH]F	98.8
C-F	CB[CH]F + [F] (fluorine atom)	100.8
C-H	[CH2]BC(F)F + [H] (hydrogen atom)	94.6
B-H	C[B]C(F)F + [H] (hydrogen atom)	105.2
C-H	CB[C](F)F + [H] (hydrogen atom)	79.0

NCC(=O)OC[N+](=O)[O-]

bond	radicals formed	bond dissociation enthalpy (kcal/mol)
C-N	[NH2] (amino radical) + [CH2]C(=O)OC[N+](=O)[O-]	82.5
C-C	[CH2]N + O=[C]OC[N+](=O)[O-]	90.5
C-O	NC[C]=O + [O]C[N+](=O)[O-]	98.6
N-H	[NH]CC(=O)OC[N+](=O)[O-] + [H] (hydrogen atom)	101.5
C-H	N[CH]C(=O)OC[N+](=O)[O-] + [H] (hydrogen atom)	79.5
C-H	NCC(=O)O[CH][N+](=O)[O-] + [H] (hydrogen atom)	99.6
C-N	[CH2]OC(=O)CN + O=[N+][O-]	58.9